Computed bond dissociation enthalpies (gas phase, 298.15 K, from a machine-learned potential, ±2 kJ/mol)

**CN(C)c1ccc2ccc(N)cc2n1**

bond: radicals formed; bond dissociation enthalpy (kJ/mol)
C-N: [CH3] (methyl radical) + C[N]c1ccc2ccc(N)cc2n1; 310
C-N: C[N]C + Nc1ccc2cc[c]nc2c1; 399
C-N: CN(C)c1ccc2cc[c]cc2n1 + [NH2] (amino radical); 437
C-H: [CH2]N(C)c1ccc2ccc(N)cc2n1 + [H] (hydrogen atom); 377
C-H: CN(C)c1[c]cc2ccc(N)cc2n1 + [H] (hydrogen atom); 464
C-H: CN(C)c1c[c]c2ccc(N)cc2n1 + [H] (hydrogen atom); 469
C-H: CN(C)c1ccc2[c]cc(N)cc2n1 + [H] (hydrogen atom); 471
C-H: CN(C)c1ccc2c[c]c(N)cc2n1 + [H] (hydrogen atom); 475
N-H: CN(C)c1ccc2ccc([NH])cc2n1 + [H] (hydrogen atom); 379
C-H: CN(C)c1ccc2ccc(N)[c]c2n1 + [H] (hydrogen atom); 483

**CCCNC(=O)NCS**

C-C: [CH3] (methyl radical) + [CH2]CNC(=O)NCS; 378
C-C: [CH2]C (ethyl radical) + [CH2]NC(=O)NCS; 348
C-N: [CH2]CC + [NH]C(=O)NCS; 385
C-N: CCC[NH] + O=[C]NCS; 402
C-N: CCCN[C]=O + [NH]CS; 396
C-N: CCCNC([NH])=O + [CH2]S; 359
C-S: [CH2]NC(=O)NCCC + [SH] (sulfanyl radical); 293
C-H: [CH2]CCNC(=O)NCS + [H] (hydrogen atom); 423
C-H: C[CH]CNC(=O)NCS + [H] (hydrogen atom); 416
C-H: CC[CH]NC(=O)NCS + [H] (hydrogen atom); 401
N-H: CCC[N]C(=O)NCS + [H] (hydrogen atom); 431
N-H: CCCNC(=O)[N]CS + [H] (hydrogen atom); 425
C-H: CCCNC(=O)N[CH]S + [H] (hydrogen atom); 391
S-H: CCCNC(=O)NC[S] + [H] (hydrogen atom); 371

**OB(O)C=CCS**

B-O: [OH] (hydroxyl radical) + O[B]C=CCS; 618
C-B: O[B]O + [CH]=CCS; 487
C-C: [CH]=CB(O)O + [CH2]S; 389
C-S: [CH2]C=CB(O)O + [SH] (sulfanyl radical); 246
O-H: [O]B(O)C=CCS + [H] (hydrogen atom); 481
C-H: OB(O)[C]=CCS + [H] (hydrogen atom); 438
C-H: OB(O)C=[C]CS + [H] (hydrogen atom); 449
C-H: OB(O)C=C[CH]S + [H] (hydrogen atom); 336
S-H: OB(O)C=CC[S] + [H] (hydrogen atom); 366

**Cc1ccc(C=CC(=O)CN)cc1**

C-C: [CH3] (methyl radical) + NCC(=O)C=Cc1cc[c]cc1; 434
C-C: Cc1cc[c]cc1 + [CH]=CC(=O)CN; 492
C-C: [CH]=Cc1ccc(C)cc1 + NC[C]=O; 406
C-C: Cc1ccc(C=C[C]=O)cc1 + [CH2]N; 321
C-N: [CH2]C(=O)C=Cc1ccc(C)cc1 + [NH2] (amino radical); 336
C-H: [CH2]c1ccc(C=CC(=O)CN)cc1 + [H] (hydrogen atom); 367
C-H: Cc1[c]cc(C=CC(=O)CN)cc1 + [H] (hydrogen atom); 471
C-H: Cc1c[c]c(C=CC(=O)CN)cc1 + [H] (hydrogen atom); 469
C-H: Cc1ccc([C]=CC(=O)CN)cc1 + [H] (hydrogen atom); 433
C-H: Cc1ccc(C=[C]C(=O)CN)cc1 + [H] (hydrogen atom); 460
C-H: Cc1ccc(C=CC(=O)[CH]N)cc1 + [H] (hydrogen atom); 312
N-H: Cc1ccc(C=CC(=O)C[NH])cc1 + [H] (hydrogen atom); 419

**CC(C)c1ccccc1Cl**

C-C: [CH3] (methyl radical) + C[CH]c1ccccc1Cl; 318
C-C: C[CH]C (isopropyl radical) + Clc1[c]cccc1; 427
C-Cl: CC(C)c1[c]cccc1 + [Cl] (chlorine atom); 401
C-H: [CH2]C(C)c1ccccc1Cl + [H] (hydrogen atom); 422
C-H: C[C](C)c1ccccc1Cl + [H] (hydrogen atom); 379
C-H: CC(C)c1[c]cccc1Cl + [H] (hydrogen atom); 468
C-H: CC(C)c1c[c]ccc1Cl + [H] (hydrogen atom); 473
C-H: CC(C)c1cc[c]cc1Cl + [H] (hydrogen atom); 473
C-H: CC(C)c1ccc[c]c1Cl + [H] (hydrogen atom); 475

**CC#CC1CCCC1=O**

C-C: [CH3] (methyl radical) + [C]#CC1CCCC1=O; 527
C-C: [C]#CC + O=C1[CH]CCC1; 478
C-H: [CH2]C#CC1CCCC1=O + [H] (hydrogen atom); 381
C-H: CC#C[C]1CCCC1=O + [H] (hydrogen atom); 336
C-H: CC#CC1[CH]CCC1=O + [H] (hydrogen atom); 420
C-H: CC#CC1C[CH]CC1=O + [H] (hydrogen atom); 413
C-H: CC#CC1CC[CH]C1=O + [H] (hydrogen atom); 384